Calculated conformers (gas phase, atoms numbered as in the SMILES, hydrogens last, from a machine-learned potential, ±0.004 eV)

N#CC/C=C/C(=O)CBr:

conformer: shape | energy above the lowest (eV)
1: C2-C3-C4-C5 -3°; C4-C5-C6-O7 -4°; C5-C6-C8-Br9 -64° | 0.000
2: C2-C3-C4-C5 1°; C4-C5-C6-O7 179°; C5-C6-C8-Br9 -74° | 0.046
3: C2-C3-C4-C5 -123°; C4-C5-C6-O7 4°; C5-C6-C8-Br9 -63° | 0.057
4: C2-C3-C4-C5 127°; C4-C5-C6-O7 -177°; C5-C6-C8-Br9 73° | 0.083

N#CC/C=C\C(=O)CC#N:

1: C2-C3-C4-C5 -178°; C4-C5-C6-O7 -1°; C5-C6-C8-C9 33° | 0.000
2: C2-C3-C4-C5 -175°; C4-C5-C6-O7 -3°; C5-C6-C8-C9 -37° | 0.000
3: C2-C3-C4-C5 171°; C4-C5-C6-O7 6°; C5-C6-C8-C9 -37° | 0.000
4: C2-C3-C4-C5 -156°; C4-C5-C6-O7 -13°; C5-C6-C8-C9 38° | 0.005